Computed conformers (gas phase, atoms numbered as in the SMILES, hydrogens last, machine-learned potential, ±0.1 kcal/mol)

C=C[C@H](OC/C=C/C(=O)OC)C(C)=O:

| conformer | shape | ΔE (kcal/mol) |
| --- | --- | --- |
| 1 | C1-C2-C3-O4 4°; C2-C3-O4-C5 152°; C3-O4-C5-C6 73°; O4-C5-C6-C7 -109°; C6-C7-C8-O9 -3° | 0.00 |
| 2 | C1-C2-C3-O4 -127°; C2-C3-O4-C5 161°; C3-O4-C5-C6 -82°; O4-C5-C6-C7 -5°; C6-C7-C8-O9 -1° | 0.52 |
| 3 | C1-C2-C3-O4 -116°; C2-C3-O4-C5 71°; C3-O4-C5-C6 179°; O4-C5-C6-C7 0°; C6-C7-C8-O9 180° | 0.62 |
| 4 | C1-C2-C3-O4 -141°; C2-C3-O4-C5 169°; C3-O4-C5-C6 176°; O4-C5-C6-C7 -2°; C6-C7-C8-O9 177° | 0.64 |
| 5 | C1-C2-C3-O4 -133°; C2-C3-O4-C5 70°; C3-O4-C5-C6 -176°; O4-C5-C6-C7 -129°; C6-C7-C8-O9 1° | 0.65 |

C=C[C@H](OC/C=C\C(=O)OC)C(C)=O:

| conformer | shape | ΔE (kcal/mol) |
| --- | --- | --- |
| 1 | C1-C2-C3-O4 2°; C2-C3-O4-C5 163°; C3-O4-C5-C6 -77°; O4-C5-C6-C7 170°; C6-C7-C8-O9 6° | 0.00 |
| 2 | C1-C2-C3-O4 2°; C2-C3-O4-C5 162°; C3-O4-C5-C6 -78°; O4-C5-C6-C7 176°; C6-C7-C8-O9 3° | 0.02 |
| 3 | C1-C2-C3-O4 -112°; C2-C3-O4-C5 72°; C3-O4-C5-C6 179°; O4-C5-C6-C7 -177°; C6-C7-C8-O9 -1° | 0.53 |
| 4 | C1-C2-C3-O4 -132°; C2-C3-O4-C5 172°; C3-O4-C5-C6 -179°; O4-C5-C6-C7 179°; C6-C7-C8-O9 -1° | 1.06 |

C=C[C@H](OC/C=C/C(=O)OC)C1CC1:

| conformer | shape | ΔE (kcal/mol) |
| --- | --- | --- |
| 1 | C1-C2-C3-O4 -122°; C2-C3-O4-C5 71°; C3-O4-C5-C6 179°; O4-C5-C6-C7 0°; C6-C7-C8-O9 -1° | 0.00 |
| 2 | C1-C2-C3-O4 -121°; C2-C3-O4-C5 67°; C3-O4-C5-C6 68°; O4-C5-C6-C7 -126°; C6-C7-C8-O9 1° | 0.62 |
| 3 | C1-C2-C3-O4 -121°; C2-C3-O4-C5 73°; C3-O4-C5-C6 84°; O4-C5-C6-C7 8°; C6-C7-C8-O9 178° | 0.78 |
| 4 | C1-C2-C3-O4 -121°; C2-C3-O4-C5 68°; C3-O4-C5-C6 70°; O4-C5-C6-C7 -125°; C6-C7-C8-O9 -179° | 1.07 |
| 5 | C1-C2-C3-O4 11°; C2-C3-O4-C5 79°; C3-O4-C5-C6 82°; O4-C5-C6-C7 3°; C6-C7-C8-O9 1° | 1.28 |